# Computed reaction enthalpies from bond strengths (gas phase, 298.15 K, bond dissociation enthalpies in kcal/mol, ±0.5 kcal/mol)

CC(N)C(=O)NCCO + N (ammonia) -> CC(N)C(N)=O + NCCO (ethanolamine)
Broken: C-N in CC(N)C(=O)NCCO 98.8, N-H in N (ammonia) 107.2
Formed: C-N in CC(N)C(N)=O 99.7, N-H in NCCO (ethanolamine) 100.3
ΔH = 206.0 - 200.0 = 6.0 kcal/mol

CC(N)C(=O)NCO + S (hydrogen sulfide) -> OCS + CC(N)C(N)=O
Broken: C-N in CC(N)C(=O)NCO 100.1, S-H in S (hydrogen sulfide) 90.9
Formed: C-S in OCS 72.8, N-H in CC(N)C(N)=O 113.8
ΔH = 191.0 - 186.6 = 4.4 kcal/mol

CCC(N)C(=O)NCF + OO (hydrogen peroxide) -> CC(O)C(N)C(=O)NCF + O (water)
Broken: C-H in CCC(N)C(=O)NCF 98.1, O-O in OO (hydrogen peroxide) 50.1
Formed: C-O in CC(O)C(N)C(=O)NCF 95.8, H-O in O (water) 118.6
ΔH = 148.2 - 214.4 = -66.2 kcal/mol

CCC(N)C(=O)NCS + N (ammonia) -> NC(N)C(=O)NCS + CC (ethane)
Broken: C-C in CCC(N)C(=O)NCS 76.3, N-H in N (ammonia) 107.2
Formed: C-N in NC(N)C(=O)NCS 77.4, C-H in CC (ethane) 101.0
ΔH = 183.5 - 178.4 = 5.1 kcal/mol

CCCNC(=O)C(N)O + N (ammonia) -> NCCNC(=O)C(N)O + C (methane)
Broken: C-C in CCCNC(=O)C(N)O 90.5, N-H in N (ammonia) 107.2
Formed: C-N in NCCNC(=O)C(N)O 87.6, C-H in C (methane) 104.7
ΔH = 197.7 - 192.3 = 5.4 kcal/mol